## Conformers of CP(C)/C(=N\O)c1ncoc1CO, computed (isolated molecules, atoms numbered as in the SMILES, hydrogens last, ±0.1 kcal/mol)

| conformer | shape | energy above the lowest (kcal/mol) |
| --- | --- | --- |
| 1 | C1-P2-C4-N5 -64°; C4-N5-O6-H20 -172°; P2-C4-C7-N8 37°; O10-C11-C12-O13 101°; C11-C12-O13-H24 58°; hydrogen bond O13-H···N5 2.15 Å | 0.00 |
| 2 | C1-P2-C4-N5 176°; C4-N5-O6-H20 178°; P2-C4-C7-N8 53°; O10-C11-C12-O13 98°; C11-C12-O13-H24 58°; hydrogen bond O13-H···N5 2.19 Å | 0.37 |
| 3 | C1-P2-C4-N5 116°; C4-N5-O6-H20 4°; P2-C4-C7-N8 29°; O10-C11-C12-O13 106°; C11-C12-O13-H24 64°; hydrogen bond O13-H···N5 2.13 Å | 0.71 |
| 4 | C1-P2-C4-N5 159°; C4-N5-O6-H20 173°; P2-C4-C7-N8 -37°; O10-C11-C12-O13 161°; C11-C12-O13-H24 55°; hydrogen bond O13-H···N5 2.01 Å | 1.75 |
| 5 | C1-P2-C4-N5 -76°; C4-N5-O6-H20 -179°; P2-C4-C7-N8 -61°; O10-C11-C12-O13 63°; C11-C12-O13-H24 -63° | 3.08 |